Vibrations, computed (gas phase, harmonic)

**S=C(Cc1ccccc1)c1ccco1, C12H10OS**

Frequencies (harmonic, cm-1): 21, 43, 65, 87, 158, 181, 243, 246, 375, 411, 427, 468, 487, 579, 601, 626, 629, 698, 713, 766, 768, 828, 851, 859, 870, 898, 906, 929, 943, 989, 1006, 1015, 1020, 1044, 1050, 1099, 1109, 1169, 1175, 1183, 1200, 1218, 1221, 1266, 1306, 1331, 1357, 1370, 1427, 1482, 1489, 1497, 1531, 1599, 1633, 1651, 3067, 3128, 3174, 3179, 3189, 3197, 3207, 3263, 3275, 3288
Zero-point energy: 117.3 kcal/mol
Entropy at 298.15 K (vibrations below 60 cm^-1 counted as 60): 454.4 J/(mol K)
Rotational constants (GHz): 0.910, 0.477, 0.358

**S=C(Cc1cccs1)C1CC1, C9H10S2**

Frequencies (harmonic, cm-1): 27, 40, 42, 94, 204, 243, 248, 293, 348, 469, 517, 548, 576, 638, 697, 710, 720, 765, 796, 828, 841, 869, 882, 911, 914, 942, 1031, 1060, 1068, 1091, 1095, 1119, 1124, 1164, 1203, 1214, 1228, 1265, 1295, 1362, 1394, 1412, 1457, 1471, 1480, 1497, 1577, 3038, 3115, 3144, 3145, 3177, 3203, 3224, 3239, 3251, 3255
Zero-point energy: 103.7 kcal/mol
Entropy at 298.15 K (vibrations below 60 cm^-1 counted as 60): 434.2 J/(mol K)
Rotational constants (GHz): 1.508, 0.542, 0.485

**S=C(Cc1cccs1)C1CCC1, C10H12S2**

Frequencies (harmonic, cm-1): 36, 54, 56, 75, 133, 187, 244, 251, 286, 342, 473, 508, 535, 576, 583, 644, 702, 712, 738, 763, 791, 839, 866, 875, 907, 914, 933, 943, 960, 1015, 1038, 1058, 1086, 1101, 1128, 1171, 1201, 1208, 1232, 1251, 1259, 1262, 1274, 1279, 1291, 1357, 1387, 1395, 1469, 1479, 1480, 1492, 1515, 1577, 3033, 3044, 3066, 3068, 3075, 3112, 3121, 3132, 3142, 3204, 3224, 3254
Zero-point energy: 122.1 kcal/mol
Entropy at 298.15 K (vibrations below 60 cm^-1 counted as 60): 454.5 J/(mol K)
Rotational constants (GHz): 1.109, 0.533, 0.435

**S=C(Cc1ccncc1)C1CCC1, C11H13NS**

Frequencies (harmonic, cm-1): 18, 28, 50, 73, 134, 168, 220, 248, 299, 369, 384, 451, 498, 530, 580, 669, 678, 718, 761, 788, 815, 848, 856, 887, 910, 939, 942, 968, 980, 1005, 1008, 1016, 1040, 1092, 1103, 1111, 1142, 1178, 1206, 1229, 1232, 1243, 1251, 1260, 1261, 1273, 1279, 1296, 1340, 1368, 1378, 1446, 1483, 1484, 1492, 1517, 1530, 1611, 1644, 3038, 3046, 3058, 3072, 3078, 3118, 3120, 3131, 3144, 3169, 3174, 3187, 3193
Zero-point energy: 135.6 kcal/mol
Entropy at 298.15 K (vibrations below 60 cm^-1 counted as 60): 459.6 J/(mol K)
Rotational constants (GHz): 1.149, 0.445, 0.367

**S=C(Cl)CBr, C2H2BrClS**

Frequencies (harmonic, cm-1): 54, 134, 322, 339, 475, 608, 671, 864, 997, 1170, 1226, 1280, 1468, 3109, 3196
Zero-point energy: 22.7 kcal/mol
Entropy at 298.15 K (vibrations below 60 cm^-1 counted as 60): 344.1 J/(mol K)
Rotational constants (GHz): 3.120, 1.065, 0.851

**S=C(Cl)CC1CCC1, C6H9ClS**

Frequencies (harmonic, cm-1): 30, 81, 120, 172, 254, 323, 374, 415, 509, 616, 659, 770, 797, 870, 915, 937, 939, 975, 987, 1071, 1123, 1139, 1199, 1213, 1251, 1259, 1266, 1273, 1290, 1297, 1328, 1380, 1478, 1483, 1492, 1518, 3049, 3054, 3058, 3065, 3072, 3113, 3120, 3125, 3138
Zero-point energy: 86.6 kcal/mol
Entropy at 298.15 K (vibrations below 60 cm^-1 counted as 60): 387.8 J/(mol K)
Rotational constants (GHz): 2.442, 0.832, 0.689